Enthalpies of homolysis, computed (isolated molecules, 298.15 K, ±0.6 kcal/mol)

**C=Cc1ccc2ccc(C(N)=O)nc2c1**

bond: radicals formed; enthalpy of homolysis (kcal/mol)
C-C: vinyl radical ([CH]=C) + NC(=O)c1ccc2cc[c]cc2n1; 116.7
N-H: C=Cc1ccc2ccc(C([NH])=O)nc2c1 + hydrogen atom ([H]); 116.1
C-H: C=Cc1ccc2c[c]c(C(N)=O)nc2c1 + hydrogen atom ([H]); 115.7
C-H: C=Cc1[c]c2nc(C(N)=O)ccc2cc1 + hydrogen atom ([H]); 115.1
C-H: C=Cc1c[c]c2ccc(C(N)=O)nc2c1 + hydrogen atom ([H]); 113.0
C-H: C=Cc1ccc2[c]cc(C(N)=O)nc2c1 + hydrogen atom ([H]); 112.6
C-H: C=Cc1[c]cc2ccc(C(N)=O)nc2c1 + hydrogen atom ([H]); 112.5
C-H: [CH]=Cc1ccc2ccc(C(N)=O)nc2c1 + hydrogen atom ([H]); 111.9
C-N: C=Cc1ccc2ccc([C]=O)nc2c1 + amino radical ([NH2]); 104.8
C-H: C=[C]c1ccc2ccc(C(N)=O)nc2c1 + hydrogen atom ([H]); 102.7
C-C: C=Cc1ccc2cc[c]nc2c1 + N[C]=O; 99.0

**C=CCOCSC**

C-H: [CH]=CCOCSC + hydrogen atom ([H]); 111.5
C-H: C=[C]COCSC + hydrogen atom ([H]); 109.1
C-C: vinyl radical ([CH]=C) + [CH2]OCSC; 97.7
C-H: [CH2]SCOCC=C + hydrogen atom ([H]); 94.5
C-H: C=CCO[CH]SC + hydrogen atom ([H]); 93.9
C-H: C=C[CH]OCSC + hydrogen atom ([H]); 81.3
C-O: C=CC[O] + [CH2]SC; 79.9
C-S: C=CCOC[S] + methyl radical ([CH3]); 74.2
C-S: [CH2]OCC=C + C[S]; 71.6
C-O: allyl radical ([CH2]C=C) + CSC[O]; 69.9

**O=S(=O)(O)OCc1ccc(C(F)(F)F)cc1**

C-F: O=S(=O)(O)OCc1ccc([C](F)F)cc1 + fluorine atom ([F]); 118.0
C-H: O=S(=O)(O)OCc1c[c]c(C(F)(F)F)cc1 + hydrogen atom ([H]); 114.7
C-H: O=S(=O)(O)OCc1[c]cc(C(F)(F)F)cc1 + hydrogen atom ([H]); 114.3
O-H: [O]S(=O)(=O)OCc1ccc(C(F)(F)F)cc1 + hydrogen atom ([H]); 110.0
C-C: O=S(=O)(O)OCc1cc[c]cc1 + F[C](F)F; 109.5
C-C: [CH2]OS(=O)(=O)O + FC(F)(F)c1cc[c]cc1; 104.0
O-S: O=[S](=O)OCc1ccc(C(F)(F)F)cc1 + hydroxyl radical ([OH]); 92.8
C-H: O=S(=O)(O)O[CH]c1ccc(C(F)(F)F)cc1 + hydrogen atom ([H]); 88.1
O-S: O=[S](=O)O + [O]Cc1ccc(C(F)(F)F)cc1; 84.0
C-O: [O]S(=O)(=O)O + [CH2]c1ccc(C(F)(F)F)cc1; 76.7